Arch cut from lithium fluoride, Li16F16, heated, 1.5 ps at each temperature, computed

| temperature (K) | bonds left from before heating | pieces | outcome |
| --- | --- | --- | --- |
| 300 | 96% | 1 | bends but holds |
| 700 | 94% | 1 | bends but holds |
| 1100 | 77% | 1 | rearranges |
| 1600 | 42% | 1 | loses its order |
| 2200 | 21% | 1 | loses its order |

Cactus cut from silver chloride, Ag14Cl14

Root-mean-square spreads of the atoms along three axes (Å): as cut 4.5 × 3.0 × 1.1, relaxed 2.7 × 2.2 × 1.8

Energy released: 12.7 eV, ±2%

As cut (Å):
Ag (-5.38, -0.02, 5.43); Cl (-5.37, 0.00, 8.07); Ag (-5.42, 0.01, 10.77); Cl (-5.41, 0.02, 13.49); Cl (-2.69, -0.01, 0.01); Ag (-2.66, -0.02, 2.73); Cl (-2.69, -0.00, 5.39); Ag (-2.72, -0.01, 8.06); Cl (-2.74, 0.02, 10.78); Ag (-2.67, 0.04, 13.52); Cl (0.02, 0.04, -2.69); Ag (-0.04, 0.02, -0.01); Cl (0.02, -0.06, 2.69); Ag (0.00, 0.03, 5.41); Cl (-0.01, 0.01, 8.08); Ag (-0.02, -0.02, 10.82); Cl (-0.04, -0.00, 13.50); Cl (0.01, 2.73, -0.01); Ag (-0.02, 2.73, 2.71); Cl (0.04, 2.68, 5.39); Ag (-0.04, 2.68, 8.10); Cl (-0.01, 2.74, 10.82); Ag (0.01, 2.74, 13.54); Cl (2.71, 0.00, 5.38); Ag (2.72, 0.02, 8.07); Ag (5.40, 0.00, 5.39); Cl (5.41, 0.02, 8.11); Ag (5.40, -0.02, 10.81)

Relaxed (Å):
Ag (-3.79, -2.06, 6.55); Cl (-5.73, -1.01, 7.40); Ag (-5.02, 0.21, 9.28); Cl (-4.53, 1.49, 11.17); Cl (-3.27, 0.73, 4.88); Ag (-1.43, -0.93, 4.47); Cl (-1.93, -3.18, 5.57); Ag (-0.20, -2.17, 7.26); Cl (-1.82, -1.21, 9.00); Ag (-2.33, 1.95, 10.44); Cl (-2.68, 3.22, 7.64); Ag (-1.70, 2.69, 5.25); Cl (0.30, -0.91, 2.56); Ag (1.58, -1.44, 4.60); Cl (2.13, -2.71, 6.62); Ag (-2.71, 0.62, 7.45); Cl (0.03, 2.40, 10.29); Cl (0.23, 3.64, 3.98); Ag (0.35, 1.36, 3.32); Cl (0.12, 0.68, 6.52); Ag (2.07, 2.53, 5.59); Cl (2.09, 4.28, 7.46); Ag (-0.26, 3.54, 7.82); Cl (3.44, 0.64, 4.74); Ag (0.39, -0.01, 9.27); Ag (3.02, -0.21, 7.03); Cl (2.94, 0.02, 9.51); Ag (2.51, 2.23, 8.66)

Dumbbell cut from table salt, Na14Cl14

Root-mean-square spreads of the atoms along three axes (Å): as cut 7.2 × 1.8 × 1.3, relaxed 3.3 × 2.5 × 1.4

Energy released: 9.3 eV, ±2%

Pyramid cut from copper, Cu22, heated, 1.5 ps at each temperature

temperature (K),bonds left from before heating,pieces,outcome
300,96%,1,bends but holds
700,93%,1,bends but holds
1100,84%,1,rearranges
1600,71%,1,rearranges
2200,46%,1,loses its order and draws into a ball

Rocket cut from silicon carbide, C12H36Si14, heated, 1.5 ps at each temperature

temperature (K),bonds left from before heating,pieces,outcome
300,100%,1,holds its shape
700,100%,1,holds its shape
1100,100%,1,holds its shape
1600,100%,1,holds its shape
2200,100%,1,holds its shape

Windmill cut from different solids and heated, 1.5 ps at each temperature

| cut from | atoms | 300 K | 700 K | 1100 K | 1600 K | 2200 K |
| --- | --- | --- | --- | --- | --- | --- |
| lithium fluoride | Li17F17 | bends but holds | rearranges | loses its order and draws into a ball | loses its order | loses its order and sheds a piece |
| silicon carbide | C8H22Si8 | holds its shape | holds its shape | holds its shape | holds its shape | holds its shape |
| calcium oxide | Ca17O17 | loses its shape without heat | loses its shape without heat | loses its shape without heat | loses its shape without heat | loses its shape without heat |
| silver chloride | Ag22Cl22 | loses its shape without heat | loses its shape without heat | loses its shape without heat | loses its shape without heat | loses its shape without heat |
| cubic boron nitride | B10H26N10 | holds its shape | holds its shape | loses a piece | loses a piece | breaks up |
| calcium oxide | Ca20O20 | bends but holds | bends but holds | bends but holds | bends but holds | rearranges |
| calcium oxide | Ca19O19 | loses its shape without heat | loses its shape without heat | loses its shape without heat | loses its shape without heat | loses its shape without heat |
| silicon carbide | C8H26Si9 | holds its shape | holds its shape | holds its shape | holds its shape | holds its shape |
| gold | Au44 | loses its shape without heat | loses its shape without heat | loses its shape without heat | loses its shape without heat | loses its shape without heat |
| magnesium oxide | Mg17O17 | loses its shape without heat | loses its shape without heat | loses its shape without heat | loses its shape without heat | loses its shape without heat |
| silicon carbide | C18H48Si18 | holds its shape | holds its shape | holds its shape | holds its shape | holds its shape |
| calcium oxide | Ca18O18 | loses its shape without heat | loses its shape without heat | loses its shape without heat | loses its shape without heat | loses its shape without heat |
| silicon carbide | C12H42Si12 | holds its shape | holds its shape | bends but holds | holds its shape | holds its shape |
| cubic boron nitride | B9H26N9 | holds its shape | holds its shape | holds its shape | holds its shape | loses a piece |
| silicon | H26Si17 | holds its shape | holds its shape | holds its shape | holds its shape | holds its shape |
| calcium oxide | Ca20O20 | loses its shape without heat | loses its shape without heat | loses its shape without heat | loses its shape without heat | loses its shape without heat |
| gold | Au40 | loses its shape without heat | loses its shape without heat | loses its shape without heat | loses its shape without heat | loses its shape without heat |
| silicon carbide | C8H24Si9 | holds its shape | holds its shape | holds its shape | holds its shape | holds its shape |
| table salt | Na17Cl17 | loses its shape without heat | loses its shape without heat | loses its shape without heat | loses its shape without heat | loses its shape without heat |
| silicon | H26Si18 | holds its shape | holds its shape | holds its shape | holds its shape | holds its shape |
| germanium | Ge16H22 | holds its shape | holds its shape | bends but holds | holds its shape | holds its shape |
| silver chloride | Ag19Cl19 | loses its shape without heat | loses its shape without heat | loses its shape without heat | loses its shape without heat | loses its shape without heat |
| magnesium oxide | Mg18O18 | bends but holds | bends but holds | bends but holds | bends but holds | loses its order |
| gold | Au38 | loses its shape without heat | loses its shape without heat | loses its shape without heat | loses its shape without heat | loses its shape without heat |
| potassium bromide | K19Br19 | bends but holds | bends but holds | rearranges | loses its order and draws into a ball | loses its order |
| lithium fluoride | Li18F18 | loses its shape without heat | loses its shape without heat | loses its shape without heat | loses its shape without heat | loses its shape without heat |
| cubic boron nitride | B10H32N10 | holds its shape | holds its shape | holds its shape | holds its shape | loses a piece |
| silver chloride | Ag21Cl21 | loses its shape without heat | loses its shape without heat | loses its shape without heat | loses its shape without heat | loses its shape without heat |
| potassium bromide | K15Br15 | loses its shape without heat | loses its shape without heat | loses its shape without heat | loses its shape without heat | loses its shape without heat |
| calcium oxide | Ca15O15 | loses its shape without heat | loses its shape without heat | loses its shape without heat | loses its shape without heat | loses its shape without heat |
| germanium | Ge28H36 | holds its shape | holds its shape | holds its shape | holds its shape | holds its shape |